Geometry and vibrations of CC(=O)CC/N=C/c1ccc(N)cc1, C11H14N2O, computed (isolated molecules, Å, at the energy minimum)

Vibrational wavenumbers, cm⁻¹: 27, 31, 50, 78, 101, 137, 156, 202, 241, 299, 311, 348, 372, 374, 420, 439, 474, 485, 524, 584, 607, 613, 650, 735, 770, 810, 829, 835, 849, 879, 947, 958, 962, 985, 994, 1031, 1042, 1080, 1093, 1111, 1142, 1188, 1199, 1236, 1256, 1264, 1310, 1333, 1357, 1374, 1383, 1402, 1417, 1450, 1471, 1473, 1485, 1497, 1559, 1628, 1655, 1672, 1699, 1774, 3011, 3027, 3032, 3041, 3080, 3090, 3111, 3163, 3169, 3171, 3185, 3205, 3573, 3678
Zero-point energy: 6.335 eV
Entropy at 298.15 K (vibrations below 60 cm^-1 counted as 60): 495.1 J/(mol K)
Rotational constants (GHz): 1.595, 0.276, 0.271

28
CC(=O)CC/N=C/c1ccc(N)cc1
C -3.888 0.939 -1.312
C -3.055 -0.312 -1.235
O -3.028 -1.004 -0.241
C -2.258 -0.668 -2.474
C -1.067 -1.560 -2.171
N -0.058 -0.785 -1.471
C 0.187 -1.122 -0.268
C 1.158 -0.417 0.571
C 1.905 0.661 0.087
C 2.809 1.315 0.902
C 2.991 0.914 2.232
N 3.942 1.542 3.032
C 2.250 -0.164 2.718
C 1.345 -0.816 1.892
H -3.220 1.802 -1.311
H -4.559 0.997 -0.461
H -4.451 0.969 -2.245
H -2.949 -1.171 -3.158
H -1.929 0.246 -2.972
H -0.636 -1.908 -3.110
H -1.397 -2.429 -1.592
H -0.335 -1.962 0.204
H 1.761 0.973 -0.938
H 3.387 2.145 0.516
H 4.159 2.486 2.762
H 3.780 1.464 4.021
H 2.385 -0.489 3.742
H 0.771 -1.648 2.282